## Calculated enthalpies of homolysis (gas phase, 298.15 K, ±0.5 kcal/mol)

### OB(O)c1ccc(CCl)cc1

bond	radicals formed	enthalpy of homolysis (kcal/mol)
B-O	[OH] + O[B]c1ccc(CCl)cc1	148.4
C-B	O[B]O + ClCc1cc[c]cc1	117.6
C-C	OB(O)c1cc[c]cc1 + [CH2]Cl	100.5
C-Cl	[CH2]c1ccc(B(O)O)cc1 + [Cl]	70.9
O-H	[O]B(O)c1ccc(CCl)cc1 + [H]	115.2
C-H	OB(O)c1[c]cc(CCl)cc1 + [H]	110.5
C-H	OB(O)c1c[c]c(CCl)cc1 + [H]	112.9
C-H	OB(O)c1ccc([CH]Cl)cc1 + [H]	85.7

### N#Cc1ccc(C(CC2CO2)=NO)cc1

bond	radicals formed	enthalpy of homolysis (kcal/mol)
C-C	[C]#N + ON=C(CC1CO1)c1cc[c]cc1	134.0
C-C	N#Cc1cc[c]cc1 + ON=[C]CC1CO1	111.7
C-C	N#Cc1ccc([C]=NO)cc1 + [CH2]C1CO1	93.4
C-C	[CH2]C(=NO)c1ccc(C#N)cc1 + [CH]1CO1	84.4
N-O	[N]=C(CC1CO1)c1ccc(C#N)cc1 + [OH]	64.2
C-H	N#Cc1[c]cc(C(CC2CO2)=NO)cc1 + [H]	114.4
C-H	N#Cc1c[c]c(C(CC2CO2)=NO)cc1 + [H]	113.6
C-H	N#Cc1ccc(C([CH]C2CO2)=NO)cc1 + [H]	88.8
C-H	N#Cc1ccc(C(C[C]2CO2)=NO)cc1 + [H]	102.8
C-H	N#Cc1ccc(C(CC2[CH]O2)=NO)cc1 + [H]	104.3
O-H	N#Cc1ccc(C(CC2CO2)=N[O])cc1 + [H]	84.5

### C1=CC(c2ccco2)C(Cc2ccccc2)CC1

bond	radicals formed	enthalpy of homolysis (kcal/mol)
C-C	[CH]1C=CCCC1Cc1ccccc1 + [c]1ccco1	96.6
C-C	[CH]1CCC=CC1c1ccco1 + [CH2]c1ccccc1	78.2
C-C	[CH2]C1CCC=CC1c1ccco1 + [c]1ccccc1	103.7
C-H	[C]1=CC(c2ccco2)C(Cc2ccccc2)CC1 + [H]	109.3
C-H	[C]1=CCCC(Cc2ccccc2)C1c1ccco1 + [H]	110.1
C-H	C1=C[C](c2ccco2)C(Cc2ccccc2)CC1 + [H]	74.3
C-H	[c]1ccoc1C1C=CCCC1Cc1ccccc1 + [H]	119.9
C-H	[c]1coc(C2C=CCCC2Cc2ccccc2)c1 + [H]	119.8
C-H	[c]1ccc(C2C=CCCC2Cc2ccccc2)o1 + [H]	119.7
C-H	C1=CC(c2ccco2)[C](Cc2ccccc2)CC1 + [H]	97.3
C-H	[CH](c1ccccc1)C1CCC=CC1c1ccco1 + [H]	88.6
C-H	[c]1ccccc1CC1CCC=CC1c1ccco1 + [H]	112.5
C-H	[c]1cccc(CC2CCC=CC2c2ccco2)c1 + [H]	112.4
C-H	[c]1ccc(CC2CCC=CC2c2ccco2)cc1 + [H]	112.8
C-H	[CH]1CC=CC(c2ccco2)C1Cc1ccccc1 + [H]	99.2
C-H	[CH]1C=CC(c2ccco2)C(Cc2ccccc2)C1 + [H]	84.2

### C#CCCC(C=O)OC(C)=O

bond	radicals formed	enthalpy of homolysis (kcal/mol)
C-C	[C]#C + [CH2]CC(C=O)OC(C)=O	125.9
C-C	C#C[CH2] + [CH2]C(C=O)OC(C)=O	79.9
C-C	C#CC[CH2] + CC(=O)O[CH]C=O	81.1
C-C	C#CCC[CH]OC(C)=O + [CH]=O	81.1
C-O	C#CCC[CH]C=O + CC([O])=O	79.3
C-O	C#CCCC([O])C=O + C[C]=O	99.0
C-C	C#CCCC(C=O)O[C]=O + [CH3]	95.7
C-H	[C]#CCCC(C=O)OC(C)=O + [H]	133.4
C-H	C#C[CH]CC(C=O)OC(C)=O + [H]	90.1
C-H	C#CC[CH]C(C=O)OC(C)=O + [H]	101.0
C-H	C#CCC[C](C=O)OC(C)=O + [H]	88.7
C-H	C#CCCC([C]=O)OC(C)=O + [H]	89.6
C-H	C#CCCC(C=O)OC([CH2])=O + [H]	98.6

### C=CC(OC(C)=N)C1CO1

bond	radicals formed	enthalpy of homolysis (kcal/mol)
C-C	[CH]=C + CC(=N)O[CH]C1CO1	96.7
C-O	C=C[CH]C1CO1 + CC(=N)[O]	64.2
C-O	C=CC([O])C1CO1 + C[C]=N	98.9
C-C	C=CC(O[C]=N)C1CO1 + [CH3]	95.4
C-C	C=C[CH]OC(C)=N + [CH]1CO1	79.6
C-H	[CH]=CC(OC(C)=N)C1CO1 + [H]	111.6
C-H	C=[C]C(OC(C)=N)C1CO1 + [H]	109.9
C-H	C=C[C](OC(C)=N)C1CO1 + [H]	85.0
C-H	[CH2]C(=N)OC(C=C)C1CO1 + [H]	96.3
N-H	C=CC(OC(C)=[N])C1CO1 + [H]	98.3
C-H	C=CC(OC(C)=N)[C]1CO1 + [H]	104.2
C-H	C=CC(OC(C)=N)C1[CH]O1 + [H]	104.4

### CC(C)C1CCC([SiH3])C1

bond	radicals formed	enthalpy of homolysis (kcal/mol)
C-C	[CH3] + C[CH]C1CCC([SiH3])C1	88.3
C-C	C[CH]C + [SiH3]C1C[CH]CC1	84.3
C-Si	CC(C)C1C[CH]CC1 + [SiH3]	80.8
C-H	[CH2]C(C)C1CCC([SiH3])C1 + [H]	101.8
C-H	C[C](C)C1CCC([SiH3])C1 + [H]	97.3
C-H	CC(C)[C]1CCC([SiH3])C1 + [H]	95.4
C-H	CC(C)C1[CH]CC([SiH3])C1 + [H]	96.6
C-H	CC(C)C1C[CH]C([SiH3])C1 + [H]	95.0
C-H	CC(C)C1CC[C]([SiH3])C1 + [H]	91.7
Si-H	CC(C)C1CCC([SiH2])C1 + [H]	92.2
C-H	CC(C)C1[CH]C([SiH3])CC1 + [H]	95.5

### COC(=O)c1coc(C(C)C)n1

bond	radicals formed	enthalpy of homolysis (kcal/mol)
C-O	[CH3] + CC(C)c1nc(C([O])=O)co1	88.3
C-O	C[O] + CC(C)c1nc([C]=O)co1	100.6
C-C	CO[C]=O + CC(C)c1n[c]co1	112.2
C-C	COC(=O)c1co[c]n1 + C[CH]C	112.2
C-C	C[CH]c1nc(C(=O)OC)co1 + [CH3]	76.9
C-H	[CH2]OC(=O)c1coc(C(C)C)n1 + [H]	99.1
C-H	COC(=O)c1[c]oc(C(C)C)n1 + [H]	122.0
C-H	COC(=O)c1coc([C](C)C)n1 + [H]	84.9
C-H	[CH2]C(C)c1nc(C(=O)OC)co1 + [H]	102.7

### N#Cc1cc(Cl)nc([N+](=O)[O-])n1

bond	radicals formed	enthalpy of homolysis (kcal/mol)
C-C	[C]#N + O=[N+]([O-])c1n[c]cc(Cl)n1	122.5
C-Cl	N#Cc1c[c]nc([N+](=O)[O-])n1 + [Cl]	92.4
C-H	N#Cc1[c]c(Cl)nc([N+](=O)[O-])n1 + [H]	118.3
C-N	N#Cc1cc(Cl)n[c]n1 + O=[N+][O-]	61.2